Calculated positions (Å), relaxed molecules. Atoms in the order of the SMILES, hydrogens last

## C=CN[C@H](C=C)CN

Bonds of each atom but hydrogen, with their lengths:
C1: C2 1.341, H9 1.078, H10 1.078
C2: C1 1.341, N3 1.375, H11 1.083
N3: C2 1.375, C4 1.436, H12 1.005
C4: N3 1.436, C5 1.511, C7 1.529, H13 1.096
C5: C4 1.511, C6 1.331, H14 1.086
C6: C5 1.331, H15 1.080, H16 1.081
C7: C4 1.529, N8 1.460, H17 1.095, H18 1.089
N8: C7 1.460, H19 1.013, H20 1.010

Double bonds: C1=C2, C5=C6

Angles: C1–C2–N3 127°, C2–N3–C4 123°, N3–C4–C5 115°, N3–C4–C7 108°, C5–C4–C7 110°, C4–C5–C6 125°, C4–C7–N8 109°

atom	x (Å)	y (Å)	z (Å)
C1	-2.098	-1.764	-0.309
C2	-1.107	-1.712	0.593
N3	-0.292	-0.640	0.869
C4	-0.332	0.585	0.120
C5	0.229	0.504	-1.281
C6	0.883	-0.540	-1.784
C7	0.422	1.653	0.913
N8	1.782	1.191	1.174
H9	-2.318	-0.948	-0.979
H10	-2.702	-2.654	-0.376
H11	-0.907	-2.571	1.221
H12	0.572	-0.804	1.355
H13	-1.378	0.905	0.048
H14	0.086	1.393	-1.888
H15	1.277	-0.521	-2.789
H16	1.016	-1.443	-1.205
H17	0.374	2.599	0.363
H18	-0.079	1.792	1.870
H19	2.304	1.138	0.308
H20	2.269	1.835	1.781

## CC[C@H]1C(=O)OC[C@H]1c1ccc([N+](=O)[O-])cc1

Bonds of each atom but hydrogen, with their lengths:
C1: C2 1.521, H18 1.091, H19 1.088, H20 1.090
C2: C1 1.521, C3 1.518, H21 1.092, H22 1.089
C3: C2 1.518, C4 1.518, C8 1.541, H23 1.097
C4: C3 1.518, O5 1.194, O6 1.360
O5: C4 1.194
O6: C4 1.360, C7 1.437
C7: O6 1.437, C8 1.532, H24 1.091, H25 1.087
C8: C3 1.541, C7 1.532, C9 1.508, H26 1.089
C9: C8 1.508, C10 1.394, C17 1.399
C10: C9 1.394, C11 1.389, H27 1.081
C11: C10 1.389, C12 1.385, H28 1.078
C12: C11 1.385, N13 1.469, C16 1.386
N13: C12 1.469, O14 1.223, O15 1.221
O14: N13 1.223
O15: N13 1.221
C16: C12 1.386, C17 1.387, H29 1.078
C17: C9 1.399, C16 1.387, H30 1.082

Double bonds: C4=O5, N13=O14
Aromatic bonds: C9:C10, C9:C17, C10:C11, C11:C12, C12:C16, C16:C17

Angles: C1–C2–C3 112°, C2–C3–C4 113°, C2–C3–C8 119°, C4–C3–C8 103°, C3–C4–O5 128°, C3–C4–O6 109°, O5–C4–O6 122°, C4–O6–C7 110°, O6–C7–C8 106°, C3–C8–C7 100°, C3–C8–C9 114°, C7–C8–C9 113°, C8–C9–C10 120°, C8–C9–C17 122°, C10–C9–C17 119°, C9–C10–C11 121°, C10–C11–C12 118°, C11–C12–N13 119°, C11–C12–C16 122°, N13–C12–C16 119°, C12–N13–O14 118°, C12–N13–O15 118°, O14–N13–O15 125°, C12–C16–C17 119°, C9–C17–C16 121°

atom	x (Å)	y (Å)	z (Å)
C1	-0.255	0.846	-2.855
C2	-1.303	0.672	-1.766
C3	-1.124	1.665	-0.632
C4	-2.271	1.657	0.362
O5	-3.418	1.389	0.166
O6	-1.808	2.017	1.589
C7	-0.393	2.261	1.528
C8	0.112	1.531	0.279
C9	0.511	0.102	0.550
C10	1.713	-0.384	0.038
C11	2.108	-1.699	0.250
C12	1.272	-2.525	0.982
N13	1.674	-3.919	1.211
O14	2.755	-4.276	0.765
O15	0.904	-4.634	1.833
C16	0.072	-2.078	1.513
C17	-0.301	-0.760	1.295
H18	-0.291	1.854	-3.271
H19	-0.416	0.142	-3.669
H20	0.751	0.679	-2.470
H21	-1.268	-0.344	-1.367
H22	-2.304	0.810	-2.173
H23	-1.115	2.679	-1.050
H24	-0.230	3.337	1.450
H25	0.043	1.892	2.453
H26	0.968	2.056	-0.142
H27	2.356	0.274	-0.530
H28	3.037	-2.085	-0.137
H29	-0.547	-2.755	2.080
H30	-1.234	-0.407	1.715

## O=Cc1ccc(-c2ccco2)cc1

Bonds of each atom but hydrogen, with their lengths:
O1: C2 1.211
C2: O1 1.211, C3 1.475, H14 1.105
C3: C2 1.475, C4 1.391, C13 1.397
C4: C3 1.391, C5 1.388, H15 1.082
C5: C4 1.388, C6 1.397, H16 1.080
C6: C5 1.397, C7 1.452, C12 1.404
C7: C6 1.452, C8 1.364, O11 1.364
C8: C7 1.364, C9 1.428, H17 1.075
C9: C8 1.428, C10 1.354, H18 1.075
C10: C9 1.354, O11 1.357, H19 1.073
O11: C7 1.364, C10 1.357
C12: C6 1.404, C13 1.381, H20 1.080
C13: C3 1.397, C12 1.381, H21 1.081

Double bond: O1=C2
Aromatic bonds: C3:C4, C3:C13, C4:C5, C5:C6, C6:C12, C7:C8, C7:O11, C8:C9, C9:C10, C10:O11, C12:C13

Angles: O1–C2–C3 125°, C2–C3–C4 120°, C2–C3–C13 121°, C4–C3–C13 120°, C3–C4–C5 120°, C4–C5–C6 120°, C5–C6–C7 121°, C5–C6–C12 119°, C7–C6–C12 120°, C6–C7–C8 133°, C6–C7–O11 117°, C8–C7–O11 110°, C7–C8–C9 107°, C8–C9–C10 106°, C9–C10–O11 111°, C7–O11–C10 107°, C6–C12–C13 121°, C3–C13–C12 120°

atom	x (Å)	y (Å)	z (Å)
O1	-0.804	-4.475	-1.728
C2	-1.179	-3.353	-1.985
C3	-0.748	-2.142	-1.262
C4	-1.233	-0.899	-1.656
C5	-0.839	0.254	-0.991
C6	0.050	0.171	0.084
C7	0.470	1.367	0.793
C8	1.304	1.582	1.851
C9	1.305	2.990	2.087
C10	0.476	3.525	1.159
O11	-0.042	2.556	0.363
C12	0.536	-1.086	0.477
C13	0.143	-2.230	-0.189
H14	-1.894	-3.173	-2.808
H15	-1.922	-0.835	-2.488
H16	-1.214	1.219	-1.297
H17	1.851	0.833	2.395
H18	1.848	3.528	2.843
H19	0.161	4.528	0.942
H20	1.224	-1.158	1.307
H21	0.510	-3.204	0.104

## C=C[C@H](O/C=C/O)C(C)=O

Bonds of each atom but hydrogen, with their lengths:
C1: C2 1.329, H11 1.081, H12 1.080
C2: C1 1.329, C3 1.501, H13 1.083
C3: C2 1.501, O4 1.409, C8 1.535, H14 1.094
O4: C3 1.409, C5 1.369
C5: O4 1.369, C6 1.336, H15 1.081
C6: C5 1.336, O7 1.370, H16 1.078
O7: C6 1.370, H17 0.961
C8: C3 1.535, C9 1.501, O10 1.210
C9: C8 1.501, H18 1.089, H19 1.085, H20 1.090
O10: C8 1.210

Double bonds: C1=C2, C5=C6, C8=O10

Angles: C1–C2–C3 124°, C2–C3–O4 109°, C2–C3–C8 107°, O4–C3–C8 112°, C3–O4–C5 116°, O4–C5–C6 127°, C5–C6–O7 124°, C3–C8–C9 117°, C3–C8–O10 119°, C9–C8–O10 124°

atom	x (Å)	y (Å)	z (Å)
C1	-1.546	0.162	2.461
C2	-1.748	-0.271	1.221
C3	-0.660	-0.491	0.211
O4	0.590	-0.254	0.816
C5	1.684	-0.656	0.098
C6	1.695	-1.190	-1.127
O7	2.835	-1.578	-1.780
C8	-0.928	0.458	-0.966
C9	-0.345	1.838	-0.873
O10	-1.625	0.085	-1.882
H11	-0.551	0.369	2.828
H12	-2.379	0.305	3.133
H13	-2.746	-0.478	0.854
H14	-0.716	-1.513	-0.174
H15	2.596	-0.487	0.654
H16	0.817	-1.364	-1.727
H17	3.594	-1.433	-1.209
H18	-0.511	2.251	0.121
H19	-0.791	2.469	-1.634
H20	0.733	1.780	-1.024

## CP(C)[C@H]1C[C@H]1/C=C/S

Bonds of each atom but hydrogen, with their lengths:
C1: P2 1.836, H10 1.090, H11 1.089, H12 1.091
P2: C1 1.836, C3 1.837, C4 1.817
C3: P2 1.837, H13 1.089, H14 1.091, H15 1.090
C4: P2 1.817, C5 1.507, C6 1.522, H16 1.086
C5: C4 1.507, C6 1.502, H17 1.080, H18 1.082
C6: C4 1.522, C5 1.502, C7 1.474, H19 1.083
C7: C6 1.474, C8 1.336, H20 1.084
C8: C7 1.336, S9 1.754, H21 1.083
S9: C8 1.754, H22 1.338

Double bond: C7=C8

Angles: C1–P2–C3 100°, C1–P2–C4 99°, C3–P2–C4 99°, P2–C4–C5 120°, P2–C4–C6 120°, C5–C4–C6 59°, C4–C5–C6 61°, C4–C6–C5 60°, C4–C6–C7 121°, C5–C6–C7 120°, C6–C7–C8 123°, C7–C8–S9 127°

atom	x (Å)	y (Å)	z (Å)
C1	-0.299	1.312	2.718
P2	0.304	0.991	1.014
C3	1.749	-0.077	1.394
C4	-0.884	-0.299	0.537
C5	-2.045	0.054	-0.356
C6	-0.931	-0.794	-0.901
C7	-0.014	-0.252	-1.920
C8	0.579	-1.018	-2.840
S9	1.688	-0.498	-4.095
H10	0.401	1.972	3.231
H11	-1.265	1.812	2.672
H12	-0.402	0.390	3.292
H13	2.136	-0.492	0.465
H14	1.485	-0.894	2.067
H15	2.536	0.521	1.854
H16	-1.075	-1.063	1.285
H17	-2.998	-0.417	-0.165
H18	-2.099	1.074	-0.713
H19	-1.148	-1.850	-1.008
H20	0.177	0.815	-1.897
H21	0.396	-2.085	-2.874
H22	1.712	0.796	-3.755

## Cc1ccc([C@H]2CO2)cc1

Bonds of each atom but hydrogen, with their lengths:
C1: C2 1.503, H11 1.090, H12 1.091, H13 1.088
C2: C1 1.503, C3 1.393, C10 1.394
C3: C2 1.393, C4 1.389, H14 1.083
C4: C3 1.389, C5 1.392, H15 1.082
C5: C4 1.392, C6 1.482, C9 1.394
C6: C5 1.482, C7 1.468, O8 1.429, H16 1.085
C7: C6 1.468, O8 1.427, H17 1.082, H18 1.083
O8: C6 1.429, C7 1.427
C9: C5 1.394, C10 1.389, H19 1.082
C10: C2 1.394, C9 1.389, H20 1.083

Aromatic bonds: C2:C3, C2:C10, C3:C4, C4:C5, C5:C9, C9:C10

Angles: C1–C2–C3 121°, C1–C2–C10 121°, C3–C2–C10 118°, C2–C3–C4 121°, C3–C4–C5 120°, C4–C5–C6 121°, C4–C5–C9 119°, C6–C5–C9 120°, C5–C6–C7 122°, C5–C6–O8 117°, C7–C6–O8 59°, C6–C7–O8 59°, C6–O8–C7 62°, C5–C9–C10 120°, C2–C10–C9 121°

atom	x (Å)	y (Å)	z (Å)
C1	2.487	-1.670	1.471
C2	1.369	-0.863	0.874
C3	0.220	-1.475	0.377
C4	-0.819	-0.726	-0.161
C5	-0.730	0.662	-0.213
C6	-1.813	1.480	-0.808
C7	-2.387	1.159	-2.120
O8	-3.101	0.871	-0.918
C9	0.411	1.284	0.291
C10	1.448	0.528	0.822
H11	3.447	-1.387	1.040
H12	2.552	-1.510	2.548
H13	2.340	-2.734	1.299
H14	0.135	-2.554	0.415
H15	-1.714	-1.211	-0.527
H16	-1.843	2.517	-0.491
H17	-2.812	1.946	-2.728
H18	-2.009	0.290	-2.644
H19	0.488	2.363	0.268
H20	2.330	1.026	1.206

## CC(=O)O/C=N\C(=O)CC=O

Bonds of each atom but hydrogen, with their lengths:
C1: C2 1.492, H12 1.088, H13 1.083, H14 1.088
C2: C1 1.492, O3 1.196, O4 1.381
O3: C2 1.196
O4: C2 1.381, C5 1.360
C5: O4 1.360, N6 1.260, H15 1.081
N6: C5 1.260, C7 1.406
C7: N6 1.406, O8 1.205, C9 1.511
O8: C7 1.205
C9: C7 1.511, C10 1.506, H16 1.091, H17 1.094
C10: C9 1.506, O11 1.206, H18 1.104
O11: C10 1.206

Double bonds: C2=O3, C5=N6, C7=O8, C10=O11

Angles: C1–C2–O3 127°, C1–C2–O4 109°, O3–C2–O4 123°, C2–O4–C5 117°, O4–C5–N6 122°, C5–N6–C7 121°, N6–C7–O8 123°, N6–C7–C9 113°, O8–C7–C9 123°, C7–C9–C10 114°, C9–C10–O11 125°

atom	x (Å)	y (Å)	z (Å)
C1	2.756	-1.165	-0.795
C2	1.883	-0.123	-1.409
O3	2.208	0.742	-2.168
O4	0.587	-0.285	-0.959
C5	-0.331	0.635	-1.360
N6	-1.497	0.671	-0.885
C7	-1.929	-0.275	0.061
O8	-2.129	-1.434	-0.201
C9	-2.276	0.334	1.400
C10	-1.098	0.891	2.155
O11	0.043	0.866	1.766
H12	2.750	-1.034	0.285
H13	3.762	-1.067	-1.184
H14	2.352	-2.152	-1.010
H15	0.014	1.340	-2.104
H16	-2.757	-0.424	2.020
H17	-2.993	1.147	1.256
H18	-1.349	1.335	3.134

## CCSC(=O)CC#N

Bonds of each atom but hydrogen, with their lengths:
C1: C2 1.519, H9 1.090, H10 1.086, H11 1.089
C2: C1 1.519, S3 1.807, H12 1.088, H13 1.089
S3: C2 1.807, C4 1.764
C4: S3 1.764, O5 1.202, C6 1.527
O5: C4 1.202
C6: C4 1.527, C7 1.457, H14 1.091, H15 1.090
C7: C6 1.457, N8 1.156
N8: C7 1.156

Double bond: C4=O5
Triple bond: C7#N8

Angles: C1–C2–S3 113°, C2–S3–C4 99°, S3–C4–O5 125°, S3–C4–C6 112°, O5–C4–C6 123°, C4–C6–C7 112°, C6–C7–N8 179°

atom	x (Å)	y (Å)	z (Å)
C1	1.523	-1.874	-0.412
C2	0.559	-1.684	0.746
S3	0.439	0.036	1.286
C4	-0.667	0.641	0.052
O5	-1.119	-0.022	-0.843
C6	-1.028	2.108	0.277
C7	-1.536	2.742	-0.933
N8	-1.931	3.268	-1.883
H9	1.576	-2.929	-0.679
H10	1.185	-1.318	-1.282
H11	2.522	-1.534	-0.144
H12	-0.447	-2.004	0.484
H13	0.879	-2.232	1.631
H14	-1.794	2.145	1.053
H15	-0.161	2.656	0.645